Geometry (computed, gas phase, Å, at the energy minimum)

32
C15H13N3O
N -3.057 -3.604 -1.232
C 1.891 2.980 2.291
H 0.907 -4.317 -1.381
C 0.748 0.926 1.786
C 1.425 3.523 1.106
C 1.550 1.671 2.629
C -0.174 -0.638 -0.545
C -1.782 -3.899 -1.319
H -1.525 -4.921 -1.576
H -1.826 2.230 -0.827
H 0.290 3.207 -0.676
H -2.068 0.704 -1.675
C -3.336 -2.314 -0.904
C -1.319 1.375 -1.270
C 0.280 1.455 0.574
O 2.679 3.671 3.170
C 1.552 -2.331 -0.895
C 1.155 -1.010 -0.605
C 0.629 2.762 0.248
N -2.487 -1.342 -0.685
N -0.570 0.675 -0.238
H 1.904 1.261 3.563
C -1.163 -1.645 -0.784
H 1.913 -0.262 -0.416
C -0.750 -2.959 -1.095
H -4.387 -2.075 -0.815
H 0.468 -0.080 2.064
H 2.817 4.558 2.832
H 1.681 4.540 0.836
H 2.607 -2.565 -0.929
H -0.671 1.726 -2.081
C 0.619 -3.302 -1.148
SMILES: CN(c1ccc(O)cc1)c1cccc2cncnc12

19
C6H9F2NO
H 3.235 0.069 -0.307
H -0.344 -0.189 -1.610
H -2.608 1.387 1.943
N -0.443 0.060 1.096
H 1.545 0.032 0.868
H -1.984 -0.966 0.118
C -2.772 0.362 1.599
C -1.777 0.036 0.503
C 0.611 -0.111 -1.109
C 0.591 0.004 0.351
O -2.658 -0.552 2.668
C 1.714 -0.144 -1.868
H -1.874 0.753 -0.316
C 3.118 -0.051 -1.379
F 3.731 1.000 -1.987
H -1.725 -0.562 2.905
H 1.633 -0.244 -2.943
F 3.796 -1.169 -1.753
H -3.790 0.286 1.221
SMILES: OCC/N=C\C=C/C(F)F